Computed enthalpies of homolysis (isolated molecules, 298.15 K, some bonds left out, machine-learned potential, ±0.5 kcal/mol)

Fc1ccc2ccc(Br)nc2c1:

bond	radicals formed	enthalpy of homolysis (kcal/mol)
C-Br	Fc1ccc2cc[c]nc2c1 + bromine atom, [Br]	77.0
C-H	Fc1ccc2[c]cc(Br)nc2c1 + hydrogen atom, [H]	112.9
C-H	Fc1c[c]c2ccc(Br)nc2c1 + hydrogen atom, [H]	113.5
C-H	Fc1ccc2c[c]c(Br)nc2c1 + hydrogen atom, [H]	114.7
C-H	Fc1[c]cc2ccc(Br)nc2c1 + hydrogen atom, [H]	115.6
C-H	Fc1[c]c2nc(Br)ccc2cc1 + hydrogen atom, [H]	118.0
C-F	fluorine atom, [F] + Brc1ccc2cc[c]cc2n1	126.4

CC(=O)NCC(C)OC(=O)CCC(=O)O:

bond	radicals formed	enthalpy of homolysis (kcal/mol)
C-C	[CH2]NC(C)=O + C[CH]OC(=O)CCC(=O)O	86.0
C-C	[CH2]C(=O)OC(C)CNC(C)=O + [CH2]C(=O)O	86.0
C-C	methyl radical, [CH3] + CC(CN[C]=O)OC(=O)CCC(=O)O	88.5
C-C	CC(=O)NC[CH]OC(=O)CCC(=O)O + methyl radical, [CH3]	91.8
C-H	CC(=O)N[CH]C(C)OC(=O)CCC(=O)O + hydrogen atom, [H]	92.6
C-O	C[CH]CNC(C)=O + [O]C(=O)CCC(=O)O	95.2
C-H	CC(=O)NCC(C)OC(=O)C[CH]C(=O)O + hydrogen atom, [H]	95.4
C-C	[CH2]CC(=O)OC(C)CNC(C)=O + O=[C]O	96.1
C-C	CC(=O)NCC(C)O[C]=O + [CH2]CC(=O)O	96.1
C-H	CC(=O)NCC(C)OC(=O)[CH]CC(=O)O + hydrogen atom, [H]	96.2
C-N	CC([NH])=O + [CH2]C(C)OC(=O)CCC(=O)O	99.6
C-H	C[C](CNC(C)=O)OC(=O)CCC(=O)O + hydrogen atom, [H]	100.1
C-H	[CH2]C(=O)NCC(C)OC(=O)CCC(=O)O + hydrogen atom, [H]	100.1
C-N	acetyl radical, C[C]=O + CC(C[NH])OC(=O)CCC(=O)O	100.2
C-H	[CH2]C(CNC(C)=O)OC(=O)CCC(=O)O + hydrogen atom, [H]	103.0
C-O	CC(=O)NCC(C)[O] + O=[C]CCC(=O)O	103.3
O-H	CC(=O)NCC(C)OC(=O)CCC([O])=O + hydrogen atom, [H]	110.4
C-O	CC(=O)NCC(C)OC(=O)CC[C]=O + hydroxyl radical, [OH]	111.0
N-H	CC(=O)[N]CC(C)OC(=O)CCC(=O)O + hydrogen atom, [H]	111.2

OOCC=Cc1ccncc1:

bond	radicals formed	enthalpy of homolysis (kcal/mol)
O-O	hydroxyl radical, [OH] + [O]CC=Cc1ccncc1	44.8
C-O	[O]O + [CH2]C=Cc1ccncc1	50.7
O-H	[O]OCC=Cc1ccncc1 + hydrogen atom, [H]	86.1
C-H	OOCC=[C]c1ccncc1 + hydrogen atom, [H]	104.3
C-H	OOCC=Cc1c[c]ncc1 + hydrogen atom, [H]	107.5
C-H	OOC[C]=Cc1ccncc1 + hydrogen atom, [H]	109.5
C-H	OOCC=Cc1[c]cncc1 + hydrogen atom, [H]	113.5
C-C	[CH]=CCOO + [c]1ccncc1	116.5

CNS(=O)(=O)c1cccc(N(C)C)c1:

bond	radicals formed	enthalpy of homolysis (kcal/mol)
C-N	C[N]c1cccc(S(=O)(=O)NC)c1 + methyl radical, [CH3]	71.3
N-S	C[NH] + CN(C)c1cccc([S](=O)=O)c1	74.1
C-S	CN[S](=O)=O + CN(C)c1c[c]ccc1	85.9
C-N	methyl radical, [CH3] + CN(C)c1cccc(S([NH])(=O)=O)c1	88.5
C-H	[CH2]N(C)c1cccc(S(=O)(=O)NC)c1 + hydrogen atom, [H]	90.5
C-H	[CH2]NS(=O)(=O)c1cccc(N(C)C)c1 + hydrogen atom, [H]	95.8
C-N	CNS(=O)(=O)c1c[c]ccc1 + C[N]C	96.1
N-H	C[N]S(=O)(=O)c1cccc(N(C)C)c1 + hydrogen atom, [H]	100.9
C-H	CNS(=O)(=O)c1cc[c]c(N(C)C)c1 + hydrogen atom, [H]	111.6
C-H	CNS(=O)(=O)c1c[c]cc(N(C)C)c1 + hydrogen atom, [H]	112.6
C-H	CNS(=O)(=O)c1[c]c(N(C)C)ccc1 + hydrogen atom, [H]	112.9
C-H	CNS(=O)(=O)c1[c]ccc(N(C)C)c1 + hydrogen atom, [H]	115.3

COC(=O)CC=CCC(C)=O:

bond	radicals formed	enthalpy of homolysis (kcal/mol)
C-C	[CH2]C=CCC(=O)OC + acetyl radical, C[C]=O	69.1
C-C	CO[C]=O + [CH2]C=CCC(C)=O	79.1
C-H	COC(=O)CC=C[CH]C(C)=O + hydrogen atom, [H]	80.5
C-H	COC(=O)[CH]C=CCC(C)=O + hydrogen atom, [H]	81.5
C-C	COC(=O)CC=CC[C]=O + methyl radical, [CH3]	84.7
C-O	methyl radical, [CH3] + CC(=O)CC=CCC([O])=O	88.0
C-C	[CH]=CCC(=O)OC + [CH2]C(C)=O	95.7
C-H	[CH2]C(=O)CC=CCC(=O)OC + hydrogen atom, [H]	96.9
C-C	[CH2]C(=O)OC + [CH]=CCC(C)=O	97.4
C-H	[CH2]OC(=O)CC=CCC(C)=O + hydrogen atom, [H]	99.7
C-O	methoxy radical, C[O] + CC(=O)CC=CC[C]=O	100.5
C-H	COC(=O)CC=[C]CC(C)=O + hydrogen atom, [H]	109.0
C-H	COC(=O)C[C]=CCC(C)=O + hydrogen atom, [H]	109.1

CC(C)CCc1cccc(C2CC2)c1:

bond	radicals formed	enthalpy of homolysis (kcal/mol)
C-C	[CH2]C(C)C + [CH2]c1cccc(C2CC2)c1	77.3
C-C	isopropyl radical, C[CH]C + [CH2]Cc1cccc(C2CC2)c1	88.0
C-C	methyl radical, [CH3] + C[CH]CCc1cccc(C2CC2)c1	88.2
C-H	CC(C)C[CH]c1cccc(C2CC2)c1 + hydrogen atom, [H]	88.7
C-H	C[C](C)CCc1cccc(C2CC2)c1 + hydrogen atom, [H]	97.1
C-H	CC(C)CCc1cccc([C]2CC2)c1 + hydrogen atom, [H]	97.6
C-H	CC(C)[CH]Cc1cccc(C2CC2)c1 + hydrogen atom, [H]	99.2
C-H	[CH2]C(C)CCc1cccc(C2CC2)c1 + hydrogen atom, [H]	101.6
C-C	[CH2]CC(C)C + [c]1cccc(C2CC2)c1	102.8
C-H	CC(C)CCc1cccc(C2[CH]C2)c1 + hydrogen atom, [H]	108.1
C-H	CC(C)CCc1[c]c(C2CC2)ccc1 + hydrogen atom, [H]	111.7
C-H	CC(C)CCc1c[c]cc(C2CC2)c1 + hydrogen atom, [H]	112.3
C-C	CC(C)CCc1c[c]ccc1 + [CH]1CC1	112.4
C-H	CC(C)CCc1cc[c]c(C2CC2)c1 + hydrogen atom, [H]	112.5
C-H	CC(C)CCc1[c]ccc(C2CC2)c1 + hydrogen atom, [H]	112.8

NN1CCC(O)CC1=O:

bond	radicals formed	enthalpy of homolysis (kcal/mol)
N-N	amino radical, [NH2] + O=C1CC(O)CC[N]1	75.2
N-H	[NH]N1CCC(O)CC1=O + hydrogen atom, [H]	83.1
C-H	NN1[CH]CC(O)CC1=O + hydrogen atom, [H]	91.6
C-H	NN1CC[C](O)CC1=O + hydrogen atom, [H]	94.9
C-H	NN1CCC(O)[CH]C1=O + hydrogen atom, [H]	95.7
C-O	NN1CC[CH]CC1=O + hydroxyl radical, [OH]	95.8
C-H	NN1C[CH]C(O)CC1=O + hydrogen atom, [H]	101.1
O-H	NN1CCC([O])CC1=O + hydrogen atom, [H]	107.1

SCCc1cccc(Cl)c1:

bond	radicals formed	enthalpy of homolysis (kcal/mol)
C-C	[CH2]S + [CH2]c1cccc(Cl)c1	72.1
C-S	sulfanyl radical, [SH] + [CH2]Cc1cccc(Cl)c1	75.7
S-H	[S]CCc1cccc(Cl)c1 + hydrogen atom, [H]	87.8
C-H	SC[CH]c1cccc(Cl)c1 + hydrogen atom, [H]	89.1
C-H	S[CH]Cc1cccc(Cl)c1 + hydrogen atom, [H]	94.0
C-Cl	SCCc1c[c]ccc1 + chlorine atom, [Cl]	96.9
C-C	[CH2]CS + Clc1c[c]ccc1	102.8
C-H	SCCc1c[c]cc(Cl)c1 + hydrogen atom, [H]	112.8
C-H	SCCc1[c]ccc(Cl)c1 + hydrogen atom, [H]	113.2
C-H	SCCc1[c]c(Cl)ccc1 + hydrogen atom, [H]	114.2
C-H	SCCc1cc[c]c(Cl)c1 + hydrogen atom, [H]	114.7